# Geometry (computed, isolated molecules, Å, at the energy minimum)

33
C11H17F4N
H -1.6901 3.0376 0.1736
C -0.0951 -1.0513 -0.1108
C -0.5293 -1.9447 1.0543
C 0.7924 -2.4110 1.6848
H 2.1138 2.3479 -1.4972
H -1.0966 -1.3376 1.7629
C -2.4488 -0.9088 -1.0498
C -1.1846 -0.1480 -0.6990
H -0.8383 0.2157 -1.6694
H 0.5968 0.4108 1.2555
H 2.5955 -1.7731 0.6360
C 0.3542 2.6181 -0.2741
H 0.3058 -1.6757 -0.9142
F -3.2488 -0.1685 -1.8340
H 0.6496 2.6023 0.7772
F -3.1750 -1.2351 0.0288
H -1.1625 -2.7738 0.7453
C -1.1323 2.2863 -0.3852
H 0.7022 -2.5203 2.7638
H 2.7542 0.9638 0.2553
H 2.3535 -0.9238 2.1548
C 1.2969 1.7397 -1.1089
C 1.0541 -0.2668 0.5302
H -2.4836 0.9846 0.4097
N -1.5062 0.9846 0.1602
F -2.1818 -2.0376 -1.7109
H 1.0770 -3.3846 1.2881
H 0.4622 3.6512 -0.6082
C 1.9372 0.5774 -0.3612
C 1.8385 -1.3446 1.2918
H 0.7798 1.3488 -1.9858
H -1.4301 2.3791 -1.4394
F 2.5395 -0.2427 -1.3245
SMILES: F[C@H]1CCCN[C@H](C(F)(F)F)[C@@H]2CCC[C@H]21

33
C11H17F4N
F 1.2487 3.0077 -1.4320
H -1.4530 1.5755 1.9451
C -1.6612 -0.5379 1.5655
H 0.8260 1.6443 2.6830
C 1.3236 -0.5892 -1.8265
C -1.0453 0.6373 2.3303
H -1.6113 -0.6267 -1.9110
F 2.8194 1.7094 -0.7278
C 0.1922 0.3338 -1.3115
C -0.9906 -0.6357 -1.0104
H -0.1155 1.0254 -2.0968
C -1.9830 -0.2836 0.0932
H -2.3115 0.7545 -0.0253
H -1.0433 -1.4289 1.6735
F -3.1197 -1.0646 -0.1914
C 0.4797 0.6693 2.3205
C 0.6760 -1.9578 -2.0515
H -1.1016 -2.8175 -1.0759
C 1.6254 2.2306 -0.4110
H -1.3623 0.5922 3.3726
H 2.0938 -0.6929 -1.0629
H 1.4003 -2.7700 -2.0209
C 0.5891 1.1661 -0.0928
H 1.8054 -0.1881 -2.7162
H 0.1345 -2.1710 0.0187
N 1.0011 0.3187 1.0075
F 1.8261 3.0332 0.6450
H 2.0017 0.1891 1.0269
C -0.3652 -2.0274 -0.9400
H -0.2820 1.7444 0.2189
H -2.6288 -0.7618 2.0147
H 0.1790 -1.9906 -3.0234
H 0.8521 -0.0877 3.0119
SMILES: F[C@H]1CCCN[C@@H](C(F)(F)F)[C@H]2CCC[C@H]21

21
C6H9F4NO
H -2.1087 -0.2622 0.4544
N -1.2279 -0.6177 0.1131
F -1.0379 3.1191 -1.0549
H 2.4379 -1.3280 -0.7573
C -0.4137 -1.1778 1.1944
H 1.9809 -0.0292 0.3448
C -0.8684 2.5526 0.1441
H -0.1117 -0.4080 1.9127
F 1.3230 0.6803 -2.0654
F -0.3568 3.4565 0.9608
H -1.0235 -1.9092 1.7209
H 0.5078 -2.6930 -0.0008
C 1.5945 -0.8480 -0.2634
C -0.5604 0.3559 -0.6732
H -1.2283 0.7456 -1.4382
F -2.1042 2.2455 0.5872
C 0.8201 -1.8392 0.6036
H 1.4571 -2.2151 1.4032
O -0.0629 1.4936 0.1096
C 0.6671 -0.2721 -1.3077
H 0.3163 -1.0497 -1.9878
SMILES: F[C@H]1CCCN[C@H]1OC(F)(F)F